Tautomers, calculated (isolated molecules, 298.15 K, ±0.6 kcal/mol)

tautomer A	tautomer B	ΔH (A to B) (kcal/mol)	ΔG (A to B) (kcal/mol)	B at equilibrium (%)
CC(=O)OCNC(=O)CCO	CC(=O)OCNC(O)=CCO	23.1	23.3	<1
CC(=O)OCNC(=O)CCO	C=C(O)OCN=C(O)CCO	40.3	41.5	<1
CC(=O)OCNC(=O)CCO	C=C(O)OCNC(O)=CCO	50.4	50.9	<1
CC(=O)OCNC(=O)CCO	C=C(O)OCNC(=O)CCO	27.9	28.8	<1
CC(=O)OCNC(=O)CCc1ccccc1	C=C(O)OCNC(O)=CCc1ccccc1	53.7	53.4	<1
CC(=O)OCNC(=O)CCc1ccccc1	C=C(O)OCNC(=O)CCc1ccccc1	27.4	28.1	<1
CC(=O)OCNC(=O)CCc1ccccc1	CC(=O)OCN=C(O)CCc1ccccc1	15.4	15.7	<1
CC(=O)OCNC(=O)CCc1ccccc1	C=C(O)OCN=C(O)CCc1ccccc1	41.9	42.9	<1